Calculated effects of one substituent (gas phase, 298.15 K, machine-learned potential, ±0.5 kcal/mol):

Bond dissociation enthalpy

| substituent | molecule | product | bond dissociation enthalpy (kcal/mol) |
| --- | --- | --- | --- |
| dimethylamino | CSc1nc(N(C)C)cs1 | CSc1nc(N(C)C)[c]s1 + [H] | 108.5 |
| amino | CSc1nc(N)cs1 | CSc1nc(N)[c]s1 + [H] | 111.4 |
| hydroxy | CSc1nc(O)cs1 | CSc1nc(O)[c]s1 + [H] | 116.6 |
| methoxy | COc1csc(SC)n1 | COc1[c]sc(SC)n1 + [H] | 117.1 |
| phenyl | CSc1nc(-c2ccccc2)cs1 | CSc1nc(-c2ccccc2)[c]s1 + [H] | 117.9 |
| tert-butyl | CSc1nc(C(C)(C)C)cs1 | CSc1nc(C(C)(C)C)[c]s1 + [H] | 118.0 |
| isopropyl | CSc1nc(C(C)C)cs1 | CSc1nc(C(C)C)[c]s1 + [H] | 118.2 |
| benzyl | CSc1nc(Cc2ccccc2)cs1 | CSc1nc(Cc2ccccc2)[c]s1 + [H] | 118.4 |
| methyl | CSc1nc(C)cs1 | CSc1nc(C)[c]s1 + [H] | 118.4 |
| ethyl | CCc1csc(SC)n1 | CCc1[c]sc(SC)n1 + [H] | 118.4 |
| aminomethyl | CSc1nc(CN)cs1 | CSc1nc(CN)[c]s1 + [H] | 118.5 |
| vinyl | C=Cc1csc(SC)n1 | C=Cc1[c]sc(SC)n1 + [H] | 118.5 |
| H | CSc1nccs1 | CSc1nc[c]s1 + [H] | 118.6 |
| cyclopropyl | CSc1nc(C2CC2)cs1 | CSc1nc(C2CC2)[c]s1 + [H] | 118.7 |
| acetoxy | CSc1nc(OC(C)=O)cs1 | CSc1nc(OC(C)=O)[c]s1 + [H] | 118.8 |
| hydroxymethyl | CSc1nc(CO)cs1 | CSc1nc(CO)[c]s1 + [H] | 118.9 |
| acetamido | CSc1nc(NC(C)=O)cs1 | CSc1nc(NC(C)=O)[c]s1 + [H] | 119.0 |
| methylthio | CSc1csc(SC)n1 | CSc1[c]sc(SC)n1 + [H] | 119.2 |
| ethynyl | C#Cc1csc(SC)n1 | C#Cc1[c]sc(SC)n1 + [H] | 119.2 |
| mercapto | CSc1nc(S)cs1 | CSc1nc(S)[c]s1 + [H] | 119.4 |
| methoxycarbonyl | COC(=O)c1csc(SC)n1 | COC(=O)c1[c]sc(SC)n1 + [H] | 119.6 |
| cyano | CSc1nc(C#N)cs1 | CSc1nc(C#N)[c]s1 + [H] | 119.9 |
| trifluoromethyl | CSc1nc(C(F)(F)F)cs1 | CSc1nc(C(F)(F)F)[c]s1 + [H] | 120.0 |
| bromo | CSc1nc(Br)cs1 | CSc1nc(Br)[c]s1 + [H] | 120.0 |
| acetyl | CSc1nc(C(C)=O)cs1 | CSc1nc(C(C)=O)[c]s1 + [H] | 120.0 |
| formyl | CSc1nc(C=O)cs1 | CSc1nc(C=O)[c]s1 + [H] | 120.0 |
| chloro | CSc1nc(Cl)cs1 | CSc1nc(Cl)[c]s1 + [H] | 120.1 |
| carbamoyl | CSc1nc(C(N)=O)cs1 | CSc1nc(C(N)=O)[c]s1 + [H] | 120.5 |
| carboxy | CSc1nc(C(=O)O)cs1 | CSc1nc(C(=O)O)[c]s1 + [H] | 120.8 |
| nitro | CSc1nc([N+](=O)[O-])cs1 | CSc1nc([N+](=O)[O-])[c]s1 + [H] | 120.8 |
| fluoro | CSc1nc(F)cs1 | CSc1nc(F)[c]s1 + [H] | 120.8 |
| methylsulfonyl | CSc1nc(S(C)(=O)=O)cs1 | CSc1nc(S(C)(=O)=O)[c]s1 + [H] | 120.9 |

Deprotonation enthalpy

| substituent | molecule | product | deprotonation enthalpy (kcal/mol) |
| --- | --- | --- | --- |
| methylsulfonyl | CS(=O)(=O)CNC(=O)C(N)F | CS(=O)(=O)CNC(=O)[C-](N)F | 361.5 |
| nitro | NC(F)C(=O)NC[N+](=O)[O-] | N[C-](F)C(=O)NC[N+](=O)[O-] | 363.7 |
| carbamoyl | NC(=O)CNC(=O)C(N)F | NC(=O)CNC(=O)[C-](N)F | 365.0 |
| chloro | NC(F)C(=O)NCCl | N[C-](F)C(=O)NCCl | 366.0 |
| cyano | N#CCNC(=O)C(N)F | N#CCNC(=O)[C-](N)F | 367.2 |
| hydroxymethyl | NC(F)C(=O)NCCO | N[C-](F)C(=O)NCCO | 367.4 |
| acetamido | CC(=O)NCNC(=O)C(N)F | CC(=O)NCNC(=O)[C-](N)F | 368.8 |
| 4-(trifluoromethyl)phenyl | NC(F)C(=O)NCc1ccc(C(F)(F)F)cc1 | N[C-](F)C(=O)NCc1ccc(C(F)(F)F)cc1 | 369.6 |
| trifluoromethyl | NC(F)C(=O)NCC(F)(F)F | N[C-](F)C(=O)NCC(F)(F)F | 369.9 |
| hydroxy | NC(F)C(=O)NCO | N[C-](F)C(=O)NCO | 370.0 |
| fluoro | NC(F)C(=O)NCF | N[C-](F)C(=O)NCF | 370.0 |
| mercapto | NC(F)C(=O)NCS | N[C-](F)C(=O)NCS | 370.3 |
| acetoxy | CC(=O)OCNC(=O)C(N)F | CC(=O)OCNC(=O)[C-](N)F | 370.8 |
| formyl | NC(F)C(=O)NCC=O | N[C-](F)C(=O)NCC=O | 371.4 |
| acetyl | CC(=O)CNC(=O)C(N)F | CC(=O)CNC(=O)[C-](N)F | 371.8 |
| methylthio | CSCNC(=O)C(N)F | CSCNC(=O)[C-](N)F | 372.1 |
| methoxy | COCNC(=O)C(N)F | COCNC(=O)[C-](N)F | 373.3 |
| 2-oxopropyl | CC(=O)CCNC(=O)C(N)F | CC(=O)CCNC(=O)[C-](N)F | 373.6 |
| benzyl | NC(F)C(=O)NCCc1ccccc1 | N[C-](F)C(=O)NCCc1ccccc1 | 374.0 |
| phenyl | NC(F)C(=O)NCc1ccccc1 | N[C-](F)C(=O)NCc1ccccc1 | 374.2 |
| aminomethyl | NCCNC(=O)C(N)F | NCCNC(=O)[C-](N)F | 374.8 |
| ethynyl | C#CCNC(=O)C(N)F | C#CCNC(=O)[C-](N)F | 375.0 |
| amino | NCNC(=O)C(N)F | NCNC(=O)[C-](N)F | 375.3 |
| methoxycarbonyl | COC(=O)CNC(=O)C(N)F | COC(=O)CNC(=O)[C-](N)F | 376.7 |
| dimethylamino | CN(C)CNC(=O)C(N)F | CN(C)CNC(=O)[C-](N)F | 376.9 |
| vinyl | C=CCNC(=O)C(N)F | C=CCNC(=O)[C-](N)F | 377.2 |
| isopropenyl | C=C(C)CNC(=O)C(N)F | C=C(C)CNC(=O)[C-](N)F | 377.4 |
| tert-butyl | CC(C)(C)CNC(=O)C(N)F | CC(C)(C)CNC(=O)[C-](N)F | 378.3 |
| cyclopropyl | NC(F)C(=O)NCC1CC1 | N[C-](F)C(=O)NCC1CC1 | 378.7 |
| ethyl | CCCNC(=O)C(N)F | CCCNC(=O)[C-](N)F | 379.0 |
| isopropyl | CC(C)CNC(=O)C(N)F | CC(C)CNC(=O)[C-](N)F | 379.2 |
| methyl | CCNC(=O)C(N)F | CCNC(=O)[C-](N)F | 380.0 |
| H | CNC(=O)C(N)F | CNC(=O)[C-](N)F | 380.4 |

Proton affinity

| substituent | molecule | product | proton affinity (kcal/mol) |
| --- | --- | --- | --- |
| chloro | O=CC(=O)CCC(=O)Cl | O=CC(=O)CCC(=[OH+])Cl | 188.8 |
| carboxy | O=CC(=O)CCC(=O)C(=O)O | O=CC(=O)CCC(=[OH+])C(=O)O | 194.7 |
| H | O=CCCC(=O)C=O | O=CC(=O)CCC=[OH+] | 195.6 |
| methyl | CC(=O)CCC(=O)C=O | CC(=[OH+])CCC(=O)C=O | 203.1 |
| carboxymethyl | O=CC(=O)CCC(=O)CC(=O)O | O=CC(=O)CCC(=[OH+])CC(=O)O | 204.1 |
| allyl | C=CCC(=O)CCC(=O)C=O | C=CCC(=[OH+])CCC(=O)C=O | 204.8 |